Calculated positions (Å), relaxed molecules. Atoms in no particular order

27
C9H14N2O2
C 0.890 -0.381 2.682
H -0.265 -1.603 -1.346
C 0.122 0.341 0.505
H 1.050 -1.888 -3.532
H -2.129 1.124 2.930
C 0.291 0.430 -0.998
H 1.645 -0.862 3.292
C -0.263 0.120 3.284
C -1.030 0.841 1.109
C -0.480 -0.556 -3.225
H -1.606 -0.468 -1.403
H -0.687 0.462 -3.549
N -0.482 -0.046 4.655
N 0.879 -0.901 -3.673
O 1.650 0.271 -1.291
H 1.699 -0.006 -2.223
H -1.097 0.643 5.057
H -1.244 -1.209 -3.659
C 1.077 -0.273 1.310
H 0.364 -0.130 5.194
H 0.982 -0.725 -4.663
C -0.570 -0.618 -1.707
O -0.177 1.682 -1.480
H 0.407 2.346 -1.105
C -1.225 0.734 2.479
H -1.778 1.332 0.499
H 1.979 -0.657 0.855

Bonds of each atom but hydrogen, with their lengths:
C1: H7 1.083, C8 1.394, C19 1.389
C3: C6 1.515, C9 1.394, C19 1.392
C6: C3 1.515, O15 1.399, C22 1.530, O23 1.421
C8: C1 1.394, N13 1.398, C25 1.397
C9: C3 1.394, C25 1.388, H26 1.083
C10: H12 1.088, N14 1.472, H18 1.095, C22 1.522
N13: C8 1.398, H17 1.007, H20 1.007
N14: H4 1.012, C10 1.472, H21 1.011
O15: C6 1.399, H16 0.974
C19: C1 1.389, C3 1.392, H27 1.081
C22: H2 1.093, C6 1.530, C10 1.522, H11 1.090
O23: C6 1.421, H24 0.961
C25: H5 1.083, C8 1.397, C9 1.388

Aromatic bonds: C1:C8, C1:C19, C3:C9, C3:C19, C8:C25, C9:C25

SMILES: NCCC(O)(O)c1ccc(N)cc1

Atoms in the order of the SMILES: N14, C10, C22, C6, O15, O23, C3, C19, C1, C8, N13, C25, C9

23
C7H13NO2
C -0.816 -1.998 1.417
H -0.130 -1.742 2.226
C -1.896 -0.186 1.002
H 1.862 2.276 -0.206
C -0.752 -0.942 0.292
H -2.653 0.284 0.382
H 3.647 1.565 -1.483
H -2.990 -2.071 1.175
H 0.950 0.199 0.969
C 0.456 0.863 -0.977
H -1.493 0.552 1.700
N 2.823 0.979 -1.470
C 0.558 -0.235 0.045
O 1.368 2.757 -2.128
H 2.724 0.594 -2.401
O -0.532 1.049 -1.655
C 1.667 1.785 -1.163
H 0.471 2.556 -2.433
H -2.547 -1.446 2.774
H -0.677 -3.042 1.148
H -1.128 -1.366 -0.640
H 1.334 -0.925 -0.299
C -2.246 -1.503 1.730

Bonds of each atom but hydrogen, with their lengths:
C1: H2 1.091, C5 1.544, H20 1.087, C23 1.545
C3: C5 1.544, H6 1.086, H11 1.093, C23 1.545
C5: C1 1.544, C3 1.544, C13 1.509, H21 1.091
C10: C13 1.503, O16 1.213, C17 1.533
N12: H7 1.011, H15 1.012, C17 1.442
C13: C5 1.509, H9 1.094, C10 1.503, H22 1.094
O14: C17 1.402, H18 0.969
O16: C10 1.213
C17: H4 1.093, C10 1.533, N12 1.442, O14 1.402
C23: C1 1.545, C3 1.545, H8 1.088, H19 1.088

Double bond: C10=O16

SMILES: N[C@@H](O)C(=O)CC1CCC1

Atoms in the order of the SMILES: N12, C17, O14, C10, O16, C13, C5, C3, C23, C1

29
C13H13NO2
C 0.268 -2.291 0.681
H -2.183 1.930 -3.878
C 1.518 -0.489 1.685
C -1.814 3.520 -2.371
C -2.577 2.373 -2.974
H -1.216 -0.923 -1.830
C 1.609 -2.682 2.613
C 0.649 -0.942 0.690
O 1.747 -4.769 3.578
H 0.461 -4.207 1.651
H -2.378 4.312 -1.901
H 1.438 1.748 -0.729
N 2.118 -3.605 3.631
H -2.367 2.071 -0.798
C -0.661 -0.110 -1.383
H -0.407 -2.649 -0.084
O 2.882 -3.156 4.473
H -0.014 1.530 -2.695
C 0.152 -0.012 -0.313
C 0.408 1.470 -0.506
C 0.744 -3.167 1.640
H -0.911 3.841 -2.871
H -3.654 2.393 -2.911
H 0.019 2.118 0.281
C -0.536 1.355 -1.750
C 2.006 -1.355 2.654
C -1.792 2.172 -1.711
H 1.813 0.550 1.699
H 2.678 -1.023 3.429

Bonds of each atom but hydrogen, with their lengths:
C1: C8 1.402, H16 1.081, C21 1.383
C3: C8 1.397, C26 1.388, H28 1.080
C4: C5 1.504, H11 1.080, H22 1.081, C27 1.501
C5: H2 1.081, C4 1.504, H23 1.079, C27 1.501
C7: N13 1.465, C21 1.389, C26 1.386
C8: C1 1.402, C3 1.397, C19 1.455
O9: N13 1.223
N13: C7 1.465, O9 1.223, O17 1.222
C15: H6 1.081, C19 1.347, C25 1.515
O17: N13 1.222
C19: C8 1.455, C15 1.347, C20 1.516
C20: H12 1.090, C19 1.516, H24 1.091, C25 1.566
C21: C1 1.383, C7 1.389, H10 1.078
C25: C15 1.515, H18 1.094, C20 1.566, C27 1.499
C26: C3 1.388, C7 1.386, H29 1.078
C27: C4 1.501, C5 1.501, H14 1.084, C25 1.499

Double bonds: O9=N13, C15=C19
Aromatic bonds: C1:C8, C1:C21, C3:C8, C3:C26, C7:C21, C7:C26

SMILES: O=[N+]([O-])c1ccc(C2=C[C@@H](C3CC3)C2)cc1

Atoms in the order of the SMILES: O9, N13, O17, C7, C26, C3, C8, C19, C15, C25, C27, C5, C4, C20, C1, C21

25
C9H13BO2
O 2.481 0.946 0.531
C -0.644 -2.824 0.226
H -0.703 -3.895 0.374
H 1.823 1.501 0.098
H -0.092 -0.126 1.641
H 0.820 -2.619 1.705
H -2.202 -0.434 0.212
H -2.547 -2.641 -0.716
C -1.613 -0.702 -0.668
C 0.213 -2.114 0.964
O 2.781 -1.071 1.667
C -0.298 4.012 -0.612
C -1.546 -2.216 -0.808
C 0.430 -0.632 0.814
H 0.175 4.437 0.271
C -0.254 2.552 -0.572
H 0.217 4.389 -1.493
H 0.405 -0.478 -1.334
C -0.206 -0.121 -0.497
C -0.235 1.343 -0.551
H -1.195 -2.484 -1.810
H -1.328 4.360 -0.645
H 3.664 -0.703 1.750
H -2.098 -0.254 -1.536
B 1.955 -0.224 0.990

Bonds of each atom but hydrogen, with their lengths:
O1: H4 0.964, B25 1.362
C2: H3 1.083, C10 1.335, C13 1.501
C9: H7 1.092, C13 1.522, C19 1.532, H24 1.091
C10: C2 1.335, H6 1.083, C14 1.505
O11: H23 0.960, B25 1.363
C12: H15 1.088, C16 1.461, H17 1.088, H22 1.088
C13: C2 1.501, H8 1.091, C9 1.522, H21 1.095
C14: H5 1.101, C10 1.505, C19 1.544, B25 1.588
C16: C12 1.461, C20 1.209
C19: C9 1.532, C14 1.544, H18 1.096, C20 1.465
C20: C16 1.209, C19 1.465
B25: O1 1.362, O11 1.363, C14 1.588

Double bond: C2=C10
Triple bond: C16#C20

SMILES: CC#C[C@@H]1CCC=C[C@H]1B(O)O

Atoms in the order of the SMILES: C12, C16, C20, C19, C9, C13, C2, C10, C14, B25, O11, O1